## Bonds broken and formed, calculated (gas phase, 298.15 K, bond dissociation enthalpies in kJ/mol, from a machine-learned potential, ±2 kJ/mol)

CP(C)NCC(=O)O + CCl → CCNP(C)C + O=C(O)Cl
Broken: C-C in CP(C)NCC(=O)O 353.9, C-Cl in CCl 349.7
Formed: C-C in CCNP(C)C 341.7, C-Cl in O=C(O)Cl 352.0
ΔH = 703.6 - 693.7 = 9.9 kJ/mol

OCCn1nnnc1F + C → CCO + Cn1nnnc1F
Broken: C-C in OCCn1nnnc1F 354.2, C-H in C 438.0
Formed: C-C in CCO 363.9, C-H in Cn1nnnc1F 406.2
ΔH = 792.2 - 770.1 = 22.1 kJ/mol

C#CCC(O)C=C + C → C#CCC(O)C(=C)C + [H][H]
Broken: C-H in C#CCC(O)C=C 457.6, C-H in C 438.0
Formed: C-C in C#CCC(O)C(=C)C 420.5, H-H in [H][H] 435.4
ΔH = 895.6 - 855.9 = 39.7 kJ/mol